Computed deprotonation enthalpies of CP(C)c1nscc1C(O)n1cncn1 (gas phase, 298.15 K, ±3 kJ/mol):

ion formed: atom; deprotonation enthalpy (kJ/mol)
CP(C)c1nscc1C([O-])n1cncn1: O; 1429.2